**Bond lengths and angles of CN(C)C[C@@H](Oc1ncccn1)N(C)C, computed (gas phase, atoms numbered as in the SMILES, hydrogens last)**

bond: length (Å)
C1-N2: 1.452
N2-C3: 1.451
N2-C4: 1.450
C4-C5: 1.521
C5-O6: 1.473
O6-C7: 1.330
C7:N8: 1.338
N8:C9: 1.327
C9:C10: 1.391
C10:C11: 1.382
C11:N12: 1.336
C5-N13: 1.413
N13-C14: 1.454
N13-C15: 1.453
N12:C7: 1.332

angle: value (degrees)
C1-N2-C3: 110.2
C1-N2-C4: 111.6
C3-N2-C4: 109.3
N2-C4-C5: 114.2
C4-C5-O6: 105.4
C4-C5-N13: 114.8
O6-C5-N13: 109.5
C5-O6-C7: 119.3
O6-C7-N8: 113.6
O6-C7-N12: 119.4
N8-C7-N12: 127.0
C7-N8-C9: 115.5
N8-C9-C10: 123.0
C9-C10-C11: 115.9